Distorted molecules: calculated positions (bohr) and forces (hartree/bohr, ±0.00018); atoms in the order of the SMILES, hydrogens last

C[Si](C)(C)[C@@H](Cl)CS(C)(=O)=O

Energy above the relaxed shape: 0.0121 hartree

{"atoms": ["C", "Si", "C", "C", "C", "Cl", "C", "S", "C", "O", "O", "H", "H", "H", "H", "H", "H", "H", "H", "H", "H", "H", "H", "H", "H", "H"],
 "positions": [[-4.243, -0.444, 2.499], [-2.79, 1.143, -0.299], [-3.806, -0.566, -3.282], [-3.627, 4.574, -0.498], [0.821, 0.894, -0.117], [1.789, 2.666, 2.599], [1.667, -1.868, 0.101], [4.944, -2.439, -0.745], [6.804, -1.363, 1.786], [5.452, -0.923, -2.887], [5.206, -5.071, -0.924], [-3.859, -2.451, 2.545], [-6.243, -0.248, 2.604], [-3.501, 0.396, 4.233], [-3.418, -2.485, -3.189], [-2.778, 0.205, -5.002], [-5.804, -0.256, -3.588], [-2.734, 5.483, -2.02], [-5.696, 4.779, -0.704], [-3.185, 5.557, 1.294], [1.666, 1.726, -1.732], [0.693, -3.049, -1.323], [1.373, -2.711, 1.937], [8.661, -1.872, 1.293], [6.528, 0.727, 1.964], [6.129, -2.351, 3.503]],
 "forces": [[0.0176, 0.0061, 0.0046], [-0.0031, -0.0014, -0.0123], [0.0157, 0.0525, -0.0134], [-0.0228, -0.0116, 0.0343], [-0.02, -0.0242, 0.0183], [0.0039, 0.0031, 0.0027], [0.0098, 0.0039, -0.0123], [-0.024, 0.025, 0.0146], [-0.0365, 0.02, 0.0179], [0.0075, 0.0182, -0.0217], [0.0059, -0.0436, 0.0005], [0.0038, -0.0055, -0.0006], [-0.0179, 0.0041, -0.0039], [0.0015, -0.0016, 0.0001], [0.0046, -0.0388, 0.0018], [-0.0118, -0.0076, 0.0202], [-0.0056, -0.0016, -0.001], [0.0126, 0.0134, -0.02], [0.0078, -0.0021, -0.0028], [0.0024, -0.0043, -0.01], [0.01, 0.0094, -0.0152], [0.0041, 0.0053, 0.0051], [-0.0038, 0.0004, 0.006], [0.0249, -0.0051, -0.0034], [0.0055, -0.0206, -0.0008], [0.0078, 0.0065, -0.0089]]}

C[S@@](=O)c1nccc(F)n1

Energy above the relaxed shape: 0.1898 hartree

{"atoms": ["C", "S", "O", "C", "N", "C", "C", "C", "F", "N", "H", "H", "H", "H", "H"],
 "positions": [[-1.75, 3.982, 2.251], [-3.832, 1.69, 0.562], [-4.637, 2.855, -2.09], [-0.807, -0.271, -0.597], [-0.001, -0.662, -2.755], [1.673, -2.06, -3.295], [2.962, -3.392, -1.273], [1.846, -2.664, 1.336], [3.079, -4.319, 3.023], [-0.02, -1.464, 1.431], [-3.584, 5.14, 3.345], [-0.949, 2.875, 3.523], [-0.704, 4.858, 1.221], [2.359, -2.107, -5.229], [4.738, -4.572, -1.544]],
 "forces": [[-0.2418, -0.0502, 0.0984], [0.0392, 0.0237, -0.1151], [0.0065, -0.0211, 0.0757], [-0.0721, 0.0234, 0.0647], [-0.1617, 0.1456, -0.024], [0.1929, -0.1452, -0.0057], [-0.0058, 0.032, 0.01], [0.1906, -0.1713, -0.1101], [-0.0346, 0.0406, 0.0081], [-0.1044, 0.0724, 0.0861], [0.0647, -0.0221, -0.0321], [0.0408, -0.0449, 0.0629], [0.118, 0.1104, -0.1257], [-0.0009, -0.0102, -0.0008], [-0.0315, 0.0168, 0.0075]]}

OB(O)[C@@H]1CSCS1

Energy above the relaxed shape: 0.0083 hartree

{"atoms": ["O", "B", "O", "C", "C", "S", "C", "S", "H", "H", "H", "H", "H", "H", "H"],
 "positions": [[-4.042, -2.711, -2.266], [-3.037, -0.639, -1.035], [-4.494, 0.886, 0.349], [-0.072, -0.205, -1.339], [1.397, -1.802, 0.585], [4.538, -0.79, 0.855], [3.572, 2.456, 1.204], [0.805, 3.102, -0.623], [-5.74, -2.8, -1.924], [-3.578, 2.236, 0.984], [0.677, -0.621, -3.179], [0.463, -1.763, 2.431], [1.392, -3.804, -0.011], [3.133, 2.864, 3.186], [5.145, 3.755, 0.673]],
 "forces": [[0.0508, 0.0186, 0.0031], [0.0129, -0.0194, -0.0234], [-0.0309, -0.0247, -0.0063], [0.0066, 0.0097, 0.015], [-0.025, -0.0242, 0.0004], [0.0142, 0.0112, -0.0035], [0.021, 0.0149, 0.0166], [-0.011, -0.0043, -0.0116], [-0.0503, -0.0065, 0.0074], [0.0207, 0.0326, 0.016], [-0.0013, -0.0029, -0.0101], [0.0009, 0.0027, -0.0007], [0.0015, 0.0083, 0.0007], [0.0015, -0.0034, -0.003], [-0.0117, -0.0125, -0.0006]]}

N#CC[C@@H](O)[C@H](O)Cc1ccc(F)cc1

Energy above the relaxed shape: 0.0187 hartree

{"atoms": ["N", "C", "C", "C", "O", "C", "O", "C", "C", "C", "C", "C", "F", "C", "C", "H", "H", "H", "H", "H", "H", "H", "H", "H", "H", "H", "H"],
 "positions": [[5.045, -5.821, 3.599], [5.401, -4.809, 1.697], [5.785, -3.422, -0.66], [4.733, -0.724, -0.491], [5.283, 0.577, -2.832], [1.875, -0.721, -0.152], [0.906, -1.679, -2.472], [0.856, 1.917, 0.416], [-1.982, 1.923, 0.527], [-3.242, 1.091, 2.694], [-5.862, 0.976, 2.783], [-7.215, 1.698, 0.665], [-9.747, 1.592, 0.736], [-6.047, 2.532, -1.516], [-3.417, 2.637, -1.564], [7.798, -3.327, -1.07], [4.853, -4.428, -2.195], [5.601, 0.237, 1.111], [4.246, 0.137, -3.973], [1.376, -1.993, 1.402], [-0.9, -1.479, -2.461], [1.528, 3.213, -1.039], [1.642, 2.535, 2.221], [-2.161, 0.534, 4.338], [-6.853, 0.347, 4.452], [-7.175, 3.088, -3.122], [-2.473, 3.307, -3.25]],
 "forces": [[-0.0001, -0.0005, 0.0009], [0.0003, 0.0011, -0.0008], [0.0006, 0.0013, -0.0002], [-0.0099, 0.0007, -0.0266], [0.1214, 0.0454, 0.1438], [-0.0004, -0.0012, 0.0012], [-0.001, -0.0005, 0.0013], [0.0009, 0.0005, -0.0001], [-0.0003, -0.0002, 0.0006], [0.0001, 0.0002, -0.0006], [0.0, -0.0001, 0.0005], [0.0001, 0.0002, -0.0008], [-0.0001, 0.0, 0.0001], [0.0003, -0.0003, 0.0007], [-0.0005, 0.0002, -0.0001], [0.0002, -0.0002, -0.0002], [-0.0001, 0.0003, 0.0002], [0.0028, 0.0052, -0.0066], [-0.1132, -0.0511, -0.114], [-0.0007, -0.0001, 0.0003], [0.0001, -0.0003, 0.0004], [-0.0003, -0.0004, 0.0002], [-0.0003, 0.0, 0.0], [0.0001, -0.0001, 0.0002], [0.0, 0.0, -0.0001], [-0.0001, 0.0001, -0.0002], [0.0002, 0.0, -0.0001]]}

C#CC/C(O)=C/C(=O)CSC

Energy above the relaxed shape: 0.0059 hartree

{"atoms": ["C", "C", "C", "C", "O", "C", "C", "O", "C", "S", "C", "H", "H", "H", "H", "H", "H", "H", "H", "H", "H"],
 "positions": [[-0.144, -7.414, -1.799], [0.822, -6.233, -0.089], [1.914, -4.821, 2.021], [1.841, -2.022, 1.678], [2.847, -0.821, 3.589], [0.91, -0.793, -0.333], [0.946, 1.905, -0.479], [1.876, 3.259, 1.266], [-0.14, 3.201, -2.778], [-3.531, 3.427, -2.475], [-3.743, 5.419, 0.277], [-0.898, -8.576, -3.309], [0.908, -5.304, 3.693], [3.92, -5.406, 2.233], [2.708, 0.996, 3.247], [0.144, -1.842, -1.969], [0.66, 5.145, -2.842], [0.233, 2.138, -4.464], [-5.789, 5.705, 0.588], [-2.874, 7.263, -0.161], [-2.916, 4.526, 1.937]],
 "forces": [[0.0032, -0.0028, 0.0004], [-0.0082, -0.0082, -0.0119], [0.0164, -0.0067, -0.0235], [0.0033, -0.0046, 0.0023], [0.0071, -0.0052, 0.0208], [-0.017, -0.006, -0.0348], [0.017, 0.0227, 0.0196], [-0.0144, -0.0164, -0.0213], [0.0048, 0.0191, 0.0185], [-0.0029, -0.0039, -0.0006], [-0.0088, 0.0092, -0.0046], [0.0049, 0.0104, 0.0116], [-0.0055, -0.0028, 0.018], [-0.0116, 0.0045, 0.003], [-0.0006, 0.0096, -0.0046], [0.0048, 0.0058, 0.0161], [-0.0036, -0.0146, -0.0038], [0.0019, -0.0029, -0.0091], [0.0105, -0.0014, -0.0008], [-0.0023, -0.009, 0.0067], [0.001, 0.0032, -0.002]]}

C=C/C=C(\CC#N)C(C)=O

Energy above the relaxed shape: 0.1500 hartree

{"atoms": ["C", "C", "C", "C", "C", "C", "N", "C", "C", "O", "H", "H", "H", "H", "H", "H", "H", "H", "H"],
 "positions": [[1.593, 5.471, 0.904], [0.309, 3.202, 0.988], [0.949, 0.967, -0.046], [-0.45, -0.953, 0.052], [-3.134, -1.054, 1.559], [-4.906, 0.428, -0.005], [-6.454, 1.463, -0.95], [0.238, -3.503, -0.601], [2.868, -3.938, -1.967], [-0.99, -5.335, -0.231], [1.266, 7.368, 1.048], [3.667, 5.379, -0.247], [-1.582, 3.782, 1.766], [2.791, 1.188, -0.928], [-3.985, -2.764, 1.853], [-3.205, -0.07, 3.359], [2.697, -2.446, -3.725], [3.092, -5.434, -2.61], [4.234, -3.077, -0.739]],
 "forces": [[0.0956, -0.086, -0.0728], [-0.0539, 0.1587, 0.0504], [0.0849, 0.0459, -0.0234], [-0.1073, -0.1062, 0.0531], [0.03, 0.0779, -0.0377], [0.09, -0.0746, 0.0713], [-0.0973, 0.0708, -0.0673], [0.0786, -0.0124, -0.0527], [-0.0806, 0.3216, 0.0663], [-0.0417, -0.0337, 0.018], [-0.0304, 0.039, 0.0228], [-0.0509, -0.0028, 0.0335], [0.0109, -0.03, -0.0052], [0.0001, -0.0192, -0.005], [-0.0062, -0.052, -0.0005], [0.0141, 0.0011, 0.0035], [0.0096, -0.0362, 0.0386], [0.0384, -0.2544, -0.0942], [0.016, -0.0074, 0.0014]]}